# Enthalpies of isomers (computed, gas phase, 298.15 K)

## C11H13F3O2 (±1.1 kJ/mol)

| isomer | enthalpy above the lowest of these (kJ/mol) |
| --- | --- |
| O[C@H](CC(F)(F)F)[C@@H](O)Cc1ccccc1 | 1.1 |
| O[C@@H](Cc1ccccc1)[C@@H](O)CC(F)(F)F | 0.0 |

## C11H17ClOSi (±3 kJ/mol)

| isomer | enthalpy above the lowest of these (kJ/mol) |
| --- | --- |
| C[Si](C)(C)COCc1ccc(Cl)cc1 | 47.7 |
| C[Si](C)(C)C[C@@H](Cl)Oc1ccccc1 | 0.0 |

## C9H17O2P (±0.9 kJ/mol)

| isomer | enthalpy above the lowest of these (kJ/mol) |
| --- | --- |
| C=C(CCO)CO/C=C\P(C)C | 7.2 |
| C=C(CCO)CO/C=C/P(C)C | 0.0 |

## C12H11NO2 (±1 kJ/mol)

| isomer | enthalpy above the lowest of these (kJ/mol) |
| --- | --- |
| N#Cc1ccc(/C=C/OC[C@@H]2CO2)cc1 | 3.6 |
| N#Cc1ccc(/C=C\OC[C@@H]2CO2)cc1 | 0.0 |